Bond dissociation enthalpy by substituent (calculated, isolated molecules, 298.15 K, from a machine-learned potential, ±0.02 eV)

substituent: molecule; product; bond dissociation enthalpy (eV)
4-(trifluoromethyl)phenyl: FC(F)(F)c1ccc(NC(=S)NC2CC2)cc1; FC(F)(F)c1ccc(NC(=S)[N]C2CC2)cc1 + [H]; 4.023
trifluoromethyl: FC(F)(F)NC(=S)NC1CC1; FC(F)(F)NC(=S)[N]C1CC1 + [H]; 4.067
oxiranyl: S=C(NC1CC1)NC1CO1; S=C([N]C1CC1)NC1CO1 + [H]; 4.084
H: NC(=S)NC1CC1; NC(=S)[N]C1CC1 + [H]; 4.089
2-oxopropyl: CC(=O)CNC(=S)NC1CC1; CC(=O)CNC(=S)[N]C1CC1 + [H]; 4.115
nitro: O=[N+]([O-])NC(=S)NC1CC1; O=[N+]([O-])NC(=S)[N]C1CC1 + [H]; 4.228

dimethylphosphino: CP(C)c1ccc(C2CO2)[nH]1; CP(C)c1c[c]c(C2CO2)[nH]1 + [H]; 5.155
4-aminophenyl: Nc1ccc(-c2ccc(C3CO3)[nH]2)cc1; Nc1ccc(-c2c[c]c(C3CO3)[nH]2)cc1 + [H]; 5.171
H: c1c[nH]c(C2CO2)c1; [c]1cc[nH]c1C1CO1 + [H]; 5.182
phenyl: c1ccc(-c2ccc(C3CO3)[nH]2)cc1; [c]1cc(-c2ccccc2)[nH]c1C1CO1 + [H]; 5.183
propynyl: CC#Cc1ccc(C2CO2)[nH]1; CC#Cc1c[c]c(C2CO2)[nH]1 + [H]; 5.186
4-cyanophenyl: N#Cc1ccc(-c2ccc(C3CO3)[nH]2)cc1; N#Cc1ccc(-c2c[c]c(C3CO3)[nH]2)cc1 + [H]; 5.197
nitro: O=[N+]([O-])c1ccc(C2CO2)[nH]1; O=[N+]([O-])c1c[c]c(C2CO2)[nH]1 + [H]; 5.212

acetamido: C=CCCC(=O)OC(=O)CNC(C)=O; C=CC[CH]C(=O)OC(=O)CNC(C)=O + [H]; 4.045
difluoromethyl: C=CCCC(=O)OC(=O)CC(F)F; C=CC[CH]C(=O)OC(=O)CC(F)F + [H]; 4.050
4-chlorophenyl: C=CCCC(=O)OC(=O)Cc1ccc(Cl)cc1; C=CC[CH]C(=O)OC(=O)Cc1ccc(Cl)cc1 + [H]; 4.057
phenyl: C=CCCC(=O)OC(=O)Cc1ccccc1; C=CC[CH]C(=O)OC(=O)Cc1ccccc1 + [H]; 4.073
H: C=CCCC(=O)OC(C)=O; C=CC[CH]C(=O)OC(C)=O + [H]; 4.073
2-hydroxyethyl: C=CCCC(=O)OC(=O)CCCO; C=CC[CH]C(=O)OC(=O)CCCO + [H]; 4.075
4-cyanophenyl: C=CCCC(=O)OC(=O)Cc1ccc(C#N)cc1; C=CC[CH]C(=O)OC(=O)Cc1ccc(C#N)cc1 + [H]; 4.151